Distorted molecules, calculated positions (Å) and forces (kcal/mol/Å, ±0.2). Atoms in the order of the SMILES, hydrogens last

C#C[C@H]1CC[C@H]1C(=C)C

Energy above the relaxed shape: 81.8 kcal/mol

atom x y z Fx Fy Fz
C1 1.029 -2.046 -1.660 -2.2 73.4 71.8
C2 1.050 -0.865 -1.051 9.4 -209.2 -95.4
C3 1.140 0.437 -0.518 -85.6 -0.4 -100.6
C4 0.529 1.421 -1.676 36.9 -5.8 82.2
C5 -0.777 1.302 -0.951 -35.9 75.2 -21.2
C6 -0.131 0.760 0.262 85.8 15.0 32.0
C7 -0.465 -0.412 1.078 -199.0 61.4 6.0
C8 -1.831 -0.609 1.072 20.1 -28.7 -0.8
C9 0.214 -0.880 2.224 109.9 10.8 3.4
H10 0.962 -3.251 -1.856 4.2 92.1 13.0
H11 2.050 0.639 -0.192 90.8 25.1 40.8
H12 1.063 2.323 -1.503 -0.7 28.0 1.5
H13 0.654 1.155 -2.647 2.8 -25.3 -63.4
H14 -1.308 2.335 -0.964 9.9 -44.5 16.2
H15 -1.394 0.602 -1.390 -33.4 -33.0 -26.7
H16 0.249 1.645 0.761 -10.3 2.1 30.5
H17 -2.284 -1.390 1.678 3.3 3.5 4.0
H18 -2.531 -0.136 0.413 1.7 5.0 -12.1
H19 0.954 -1.442 1.644 38.0 0.2 23.7
H20 -0.139 -1.641 2.846 -39.1 -16.7 17.6
H21 0.662 -0.041 2.857 -6.7 -28.0 -22.7

N#CC/C=C/CBr

Energy above the relaxed shape: 98.8 kcal/mol

atom x y z Fx Fy Fz
N1 2.208 1.697 1.419 60.2 429.0 454.5
C2 2.140 0.989 0.699 -74.1 -376.8 -412.7
C3 1.711 0.228 -0.374 90.6 -125.8 -125.1
C4 0.337 -0.400 -0.515 -6.2 23.3 -3.5
C5 -0.636 0.025 0.310 -66.3 -49.0 -7.9
C6 -2.151 -0.594 0.310 129.8 84.6 -233.3
Br7 -3.368 0.852 -0.436 12.5 -17.9 15.8
H8 2.118 0.603 -1.469 -26.0 -8.9 67.0
H9 2.622 -0.817 -0.310 -61.9 59.4 -5.6
H10 0.154 -1.032 -1.445 7.9 15.9 38.4
H11 -0.495 0.762 1.059 11.2 11.7 13.7
H12 -2.111 -1.325 -0.557 -11.8 12.0 35.1
H13 -2.469 -0.890 1.135 -65.8 -57.6 163.6

Nc1ccc(-c2cc[nH]n2)cc1

Energy above the relaxed shape: 90.2 kcal/mol

atom x y z Fx Fy Fz
N1 0.845 -0.986 -3.820 3.0 -0.1 4.4
C2 0.528 -0.680 -2.494 -45.2 1.7 -14.9
C3 -0.794 -0.433 -2.117 37.2 -11.5 -26.2
C4 -1.102 -0.069 -0.817 -148.9 3.0 -56.3
C5 -0.498 0.137 0.264 319.7 -62.5 -108.4
C6 -0.433 0.456 1.524 -66.8 40.8 131.8
C7 0.448 0.713 2.602 9.9 -2.5 -7.9
C8 -0.368 1.050 3.654 -3.8 -1.5 -4.7
N9 -1.634 0.984 3.189 -7.5 1.5 4.0
N10 -1.702 0.625 1.897 -19.0 14.7 52.1
C11 1.215 -0.185 -0.233 -56.6 5.1 -5.4
C12 1.531 -0.551 -1.534 4.3 12.9 50.4
H13 0.101 -1.435 -4.327 -0.6 0.6 -0.5
H14 1.713 -1.483 -3.932 0.7 -0.4 0.1
H15 -1.582 -0.519 -2.855 0.3 0.8 3.5
H16 -2.128 0.122 -0.537 -28.7 -3.2 -26.5
H17 1.522 0.666 2.612 -0.3 0.0 -0.1
H18 -0.152 1.325 4.670 1.1 -0.1 0.1
H19 -2.483 1.172 3.686 0.0 0.3 2.0
H20 2.013 -0.099 0.492 -0.8 0.6 2.6
H21 2.562 -0.736 -1.807 2.0 -0.2 -0.1

C=C(C)CC(=C=O)[N+](=O)[O-]

Energy above the relaxed shape: 6.7 kcal/mol

atom x y z Fx Fy Fz
C1 -1.180 -1.053 1.573 0.5 5.2 2.2
C2 -0.236 -0.247 1.082 10.1 -18.4 -18.7
C3 0.066 1.117 1.518 -76.6 23.5 79.4
C4 0.655 -0.702 -0.045 -1.0 -8.5 -3.4
C5 0.250 -0.066 -1.342 0.8 -0.7 0.0
C6 -0.950 0.462 -1.586 1.2 -0.5 -0.1
O7 -1.993 0.919 -1.742 -1.5 0.7 -0.1
N8 1.135 -0.011 -2.463 -0.5 0.1 -0.4
O9 2.249 -0.491 -2.326 0.1 0.1 0.2
O10 0.708 0.517 -3.491 0.1 0.0 0.3
H11 -1.830 -0.730 2.375 0.2 0.3 0.0
H12 -1.316 -2.055 1.191 0.6 0.4 -0.5
H13 0.996 1.229 2.018 24.7 -1.0 1.8
H14 -0.730 1.404 2.364 36.6 -11.7 -38.1
H15 -0.075 1.880 0.793 4.3 11.1 -21.5
H16 0.632 -1.788 -0.139 0.7 -0.5 -1.3
H17 1.690 -0.411 0.144 -0.3 0.1 0.2

C#CCC[C@H](O)[C@@H](O)[S@@](C)=O

Energy above the relaxed shape: 219.3 kcal/mol

atom x y z Fx Fy Fz
C1 3.057 1.987 -1.790 -7.7 -23.6 30.1
C2 2.763 1.786 -0.595 11.3 33.3 -153.7
C3 2.151 1.723 0.663 -13.9 26.9 -1.7
C4 1.557 0.431 0.894 -295.1 433.4 143.1
C5 0.312 0.544 0.054 -89.1 -112.2 -168.6
O6 -0.776 1.368 0.177 444.0 140.3 347.3
C7 -0.459 -0.883 0.115 55.4 32.8 129.6
O8 -1.183 -1.009 1.339 -3.1 100.6 53.8
S9 -1.546 -1.138 -1.022 -148.4 -19.5 -150.4
C10 -2.734 -2.483 -0.328 35.0 36.7 -181.2
O11 -2.464 0.086 -1.107 17.4 -22.4 0.9
H12 3.269 1.931 -2.886 -3.0 5.9 43.4
H13 1.441 2.537 0.912 11.1 -10.2 -10.6
H14 2.986 1.838 1.175 80.0 19.0 89.8
H15 1.105 0.361 1.995 24.2 8.8 -42.7
H16 1.844 -0.325 0.776 202.9 -435.5 -88.3
H17 0.465 0.604 -1.263 20.1 -5.3 84.3
H18 -1.420 1.282 -0.222 -401.0 -79.5 -275.9
H19 0.168 -1.711 0.138 38.5 -33.9 -7.6
H20 -1.392 0.017 1.601 11.7 -82.0 -20.0
H21 -2.208 -3.300 -0.261 69.6 -100.2 28.5
H22 -3.181 -2.146 0.420 -74.9 64.7 154.2
H23 -3.501 -2.764 -1.079 15.0 22.0 -4.4

OC[C@H]1O[C@H]1[C@@H]1CO1

Energy above the relaxed shape: 14.5 kcal/mol

atom x y z Fx Fy Fz
O1 0.386 -1.035 2.112 -37.1 -38.9 -30.8
C2 -0.624 -1.416 1.071 28.4 27.7 20.0
C3 0.054 -1.469 -0.301 -44.5 27.6 23.0
O4 -0.822 -1.284 -1.422 19.7 19.6 8.8
C5 0.204 -0.248 -1.119 -44.9 -17.7 28.2
C6 -0.316 1.108 -0.654 25.5 -45.6 -29.6
C7 0.606 2.162 -0.315 87.4 -55.5 -30.6
O8 -0.072 1.472 0.663 -10.5 -8.8 54.1
H9 0.510 -0.120 1.936 6.9 29.8 -2.3
H10 -1.016 -2.366 1.385 1.8 -11.1 -1.7
H11 -1.466 -0.705 1.084 9.8 -2.9 -3.1
H12 0.722 -2.269 -0.379 26.7 -21.4 -9.1
H13 0.974 -0.293 -1.822 25.2 7.5 -24.7
H14 -1.234 1.390 -1.049 -39.3 6.3 -10.6
H15 0.325 3.117 -0.479 -15.6 68.8 -7.3
H16 1.715 1.896 -0.493 -39.3 14.8 15.9

C=CC#CCC(F)(F)F

Energy above the relaxed shape: 38.8 kcal/mol

atom x y z Fx Fy Fz
C1 -0.085 2.862 1.193 -73.6 140.5 37.2
C2 0.767 1.966 1.248 192.1 -78.2 67.4
C3 0.732 0.737 0.649 -27.0 -175.8 -95.5
C4 0.612 -0.398 0.054 5.5 63.4 44.2
C5 0.413 -1.841 -0.591 -24.8 102.8 55.6
C6 -0.894 -1.839 -1.342 -5.8 -18.5 19.2
F7 -0.985 -2.987 -1.981 -14.2 -45.7 7.3
F8 -1.938 -1.708 -0.456 20.0 2.1 -34.6
F9 -0.971 -1.001 -2.355 -4.5 40.6 14.9
H10 -0.993 2.717 0.721 -37.8 -1.9 -24.9
H11 0.059 3.789 1.778 -5.2 -13.3 -14.2
H12 1.814 2.060 1.894 -63.6 5.3 -36.1
H13 1.156 -1.925 -1.288 46.1 -13.7 -39.4
H14 0.486 -2.570 0.199 -7.1 -7.6 -1.0

C=C[C@@H](CC(=O)O)C[C@H](C=C)CO

Energy above the relaxed shape: 119.7 kcal/mol

atom x y z Fx Fy Fz
C1 -1.079 2.263 -0.783 -52.5 23.4 -95.1
C2 -1.119 0.986 -0.562 -81.4 52.1 -102.5
C3 -0.847 0.377 0.564 158.5 -139.3 154.8
C4 -1.882 -0.160 1.500 -53.1 5.3 28.8
C5 -2.586 1.148 2.168 65.3 -41.5 -7.8
O6 -1.958 2.159 2.429 -38.0 -23.6 -7.4
O7 -3.832 0.827 2.489 7.7 -21.3 -17.2
C8 0.109 -0.896 0.130 6.9 -39.0 112.2
C9 1.355 -0.808 -0.733 -81.9 126.0 -9.1
C10 1.900 -2.066 -0.971 57.1 -28.4 -26.0
C11 1.942 -2.502 -2.224 -66.9 109.3 60.7
C12 2.362 0.150 -0.139 -91.4 87.1 96.7
O13 3.381 0.551 -0.907 100.3 -45.6 127.6
H14 -0.652 2.969 -0.199 30.7 42.1 45.9
H15 -1.658 2.650 -1.676 26.2 -8.2 20.9
H16 -1.706 0.361 -1.172 -15.1 -10.1 -35.9
H17 -0.138 0.908 1.195 -5.1 15.0 2.8
H18 -2.685 -0.767 0.963 21.3 18.2 16.0
H19 -1.500 -0.835 2.396 -9.8 35.6 -45.3
H20 -4.238 1.572 2.861 -23.6 40.7 23.9
H21 -0.537 -1.680 -0.207 -12.0 -8.7 -20.9
H22 0.483 -1.493 1.193 -19.8 42.3 -53.4
H23 0.868 -0.190 -1.676 37.5 -41.0 32.5
H24 2.622 -2.376 -0.174 -22.5 -12.0 -17.4
H25 1.386 -2.103 -3.009 -19.9 23.6 -21.3
H26 2.348 -3.316 -2.388 95.7 -176.4 -42.9
H27 2.660 -0.056 0.967 1.1 -8.3 -49.7
H28 1.632 1.216 0.146 40.4 -60.4 -18.4
H29 3.096 0.772 -1.687 -55.5 43.0 -152.5